# Calculated electron affinities of radicals (gas phase, 298.15 K, machine-learned potential, ±0.6 kcal/mol)

radical	anion	electron affinity (kcal/mol)
C=Cc1nc(C[NH])cc(CO)n1	C=Cc1nc(C[NH-])cc(CO)n1	33.8
[CH2]C(=O)Nc1cc(C(C)=O)nc(C)n1	[CH2-]C(=O)Nc1cc(C(C)=O)nc(C)n1	54.7
[CH2]C(=O)c1cc(NC(C)=O)nc(C)n1	[CH2-]C(=O)c1cc(NC(C)=O)nc(C)n1	54.7
C=Cc1nc(CN)cc(C[O])n1	C=Cc1nc(CN)cc(C[O-])n1	58.0
[CH2]C(=O)Nc1cc(C#N)nc(N)n1	[CH2-]C(=O)Nc1cc(C#N)nc(N)n1	60.3
C=Cc1nc([NH])cc(C(C)C)n1	C=Cc1nc([NH-])cc(C(C)C)n1	61.8
CC(=O)Nc1cc(C#N)nc([NH])n1	CC(=O)Nc1cc(C#N)nc([NH-])n1	74.7
CC(=O)[N]c1cc(C(C)=O)nc(C)n1	CC(=O)[N-]c1cc(C(C)=O)nc(C)n1	78.8
CC(=O)[N]c1cc(C#N)nc(N)n1	CC(=O)[N-]c1cc(C#N)nc(N)n1	87.9